# Computed bond dissociation enthalpies (gas phase, 298.15 K, ±0.6 kcal/mol)

## N#CC1CCC(c2ccc(C(F)(F)F)cc2)CC1

bond: radicals formed; bond dissociation enthalpy (kcal/mol)
- C-H: N#CC1CC[C](c2ccc(C(F)(F)F)cc2)CC1 + hydrogen atom, [H]; 88.8
- C-H: N#C[C]1CCC(c2ccc(C(F)(F)F)cc2)CC1 + hydrogen atom, [H]; 91.1
- C-H: N#CC1C[CH]C(c2ccc(C(F)(F)F)cc2)CC1 + hydrogen atom, [H]; 99.5
- C-H: N#CC1[CH]CC(c2ccc(C(F)(F)F)cc2)CC1 + hydrogen atom, [H]; 100.5
- C-C: N#CC1CC[CH]CC1 + FC(F)(F)c1cc[c]cc1; 102.8
- C-C: N#CC1CCC(c2cc[c]cc2)CC1 + F[C](F)F; 110.9
- C-H: N#CC1CCC(c2[c]cc(C(F)(F)F)cc2)CC1 + hydrogen atom, [H]; 112.9
- C-H: N#CC1CCC(c2c[c]c(C(F)(F)F)cc2)CC1 + hydrogen atom, [H]; 114.0
- C-F: N#CC1CCC(c2ccc([C](F)F)cc2)CC1 + fluorine atom, [F]; 119.5
- C-C: [C]#N + FC(F)(F)c1ccc(C2CC[CH]CC2)cc1; 120.5

## N#CC1CCC(c2ccc(F)cc2)CC1

- C-H: N#CC1CC[C](c2ccc(F)cc2)CC1 + hydrogen atom, [H]; 89.2
- C-H: N#C[C]1CCC(c2ccc(F)cc2)CC1 + hydrogen atom, [H]; 91.0
- C-H: N#CC1C[CH]C(c2ccc(F)cc2)CC1 + hydrogen atom, [H]; 99.4
- C-H: N#CC1[CH]CC(c2ccc(F)cc2)CC1 + hydrogen atom, [H]; 100.4
- C-C: N#CC1CC[CH]CC1 + Fc1cc[c]cc1; 102.9
- C-H: N#CC1CCC(c2[c]cc(F)cc2)CC1 + hydrogen atom, [H]; 112.5
- C-H: N#CC1CCC(c2c[c]c(F)cc2)CC1 + hydrogen atom, [H]; 115.0
- C-C: [C]#N + Fc1ccc(C2CC[CH]CC2)cc1; 120.7
- C-F: N#CC1CCC(c2cc[c]cc2)CC1 + fluorine atom, [F]; 126.6